One bond to hydrogen stretched or pressed: computed positions (Å) and forces (kcal/mol/Å, ±0.2); atoms in the order of the SMILES, hydrogens last

molecule                                  bond    relaxed length (Å)  length (Å)  force on H, away from its neighbour (kcal/mol/Å)  energy above the relaxed shape (kcal/mol)
N#CC[C@@H]1C(=O)NC(=O)[C@H]1[N+](=O)[O-]  C3–H14  1.089               1.002       85.6                                              3.4

N#CC[C@@H]1C(=O)NC(=O)[C@H]1[N+](=O)[O-]

atom  x (Å)   y (Å)   z (Å)   Fx (kcal/mol/Å)  Fy (kcal/mol/Å)  Fz (kcal/mol/Å)
N1    -0.559  1.535   2.793   0.1              0.3              -0.5
C2    -0.230  1.730   1.702   0.4              -1.4             1.8
C3    0.189   1.873   0.308   44.5             -57.4            35.0
C4    -0.006  0.567   -0.459  0.7              -1.8             0.8
C5    -1.482  0.212   -0.601  0.0              -0.4             0.1
O6    -2.376  0.972   -0.854  0.1              0.1              0.1
N7    -1.602  -1.152  -0.406  -0.1             0.7              -0.1
C8    -0.431  -1.788  -0.048  0.6              -0.6             0.2
O9    -0.265  -2.963  0.103   -0.1             0.4              0.0
C10   0.613   -0.681  0.157   -0.3             -0.3             -0.7
N11   1.886   -1.091  -0.509  -0.2             -0.1             -0.9
O12   2.840   -1.327  0.207   0.2              -0.1             0.3
O13   1.863   -1.163  -1.729  0.0              0.2              0.7
H14   -0.362  2.588   -0.127  -46.8            61.2             -37.4
H15   1.233   2.180   0.281   0.8              -1.1             0.6
H16   0.376   0.682   -1.474  0.1              0.1              0.0
H17   -2.473  -1.646  -0.521  -0.1             -0.1             -0.1
H18   0.831   -0.589  1.219   -0.1             0.2              0.0